## Effects of one substituent (calculated, isolated molecules, 298.15 K, from a machine-learned potential, ±2 kJ/mol)

### Deprotonation enthalpy

substituent: molecule; product; deprotonation enthalpy (kJ/mol)
methoxycarbonyl: C#CCC(=O)CC(=O)OC; C#CCC(=O)[CH-]C(=O)OC; 1418.2
trifluoromethyl: C#CCC(=O)CC(F)(F)F; C#CCC(=O)[CH-]C(F)(F)F; 1442.3
phenyl: C#CCC(=O)Cc1ccccc1; C#CCC(=O)[CH-]c1ccccc1; 1449.3
methylthio: C#CCC(=O)CSC; C#CCC(=O)[CH-]SC; 1471.9
acetoxy: C#CCC(=O)COC(C)=O; C#CCC(=O)[CH-]OC(C)=O; 1475.4
hydroxy: C#CCC(=O)CO; C#CCC(=O)[CH-]O; 1492.4
cyclopropyl: C#CCC(=O)CC1CC1; C#CCC(=O)[CH-]C1CC1; 1503.2
dimethylamino: C#CCC(=O)CN(C)C; C#CCC(=O)[CH-]N(C)C; 1506.5

### Proton affinity

substituent: molecule; product; proton affinity (kJ/mol)
nitro: O=[N+]([O-])C1CN([N+](=O)[O-])CCO1; O=[N+]([O-])C1CN([N+](=O)[O-])CC[OH+]1; 733.4
formyl: O=CN1CCOC([N+](=O)[O-])C1; O=CN1CC[OH+]C([N+](=O)[O-])C1; 740.1
fluoro: O=[N+]([O-])C1CN(F)CCO1; O=[N+]([O-])C1CN(F)CC[OH+]1; 741.2
ethynyl: C#CN1CCOC([N+](=O)[O-])C1; C#CN1CC[OH+]C([N+](=O)[O-])C1; 750.3
mercapto: O=[N+]([O-])C1CN(S)CCO1; O=[N+]([O-])C1CN(S)CC[OH+]1; 752.7
methoxycarbonyl: COC(=O)N1CCOC([N+](=O)[O-])C1; COC(=O)N1CC[OH+]C([N+](=O)[O-])C1; 757.0
methoxy: CON1CCOC([N+](=O)[O-])C1; CON1CC[OH+]C([N+](=O)[O-])C1; 763.4
tert-butyl: CC(C)(C)N1CCOC([N+](=O)[O-])C1; CC(C)(C)N1CC[OH+]C([N+](=O)[O-])C1; 800.0